Geometry, computed (isolated molecules, Å, at the energy minimum):

20
C8H10N2
N 2.17 -1.34 2.58
H -0.46 -1.74 2.52
H 1.18 1.18 -1.10
C -0.98 -0.60 0.78
C 0.82 0.53 -0.31
C -1.25 0.50 -2.73
H -2.11 0.36 -3.37
H 3.00 -0.79 2.71
C -0.53 0.22 -0.25
H -2.52 0.73 -0.96
H 2.76 0.28 0.57
C 1.26 -0.79 1.66
C 1.71 0.03 0.63
N -1.04 1.83 -2.13
H 1.75 -1.58 3.47
C -1.49 0.71 -1.28
H -2.03 -0.85 0.85
C -0.10 -1.10 1.73
H -0.34 -0.00 -3.03
H -1.82 2.43 -2.34

Structure: Nc1ccc([C@@H]2CN2)cc1

28
C11H10Cl2N4O
C 0.08 0.09 -0.10
C 1.06 3.63 -0.65
C -1.90 -3.50 1.88
C -1.20 -3.87 0.77
C -2.69 -4.35 2.82
H -2.65 -5.39 2.51
C 2.46 3.98 -2.58
O 0.55 -0.64 -0.96
H 3.01 4.66 -3.21
C 1.71 1.75 -2.02
C -1.05 -1.72 1.08
Cl 0.21 4.25 0.72
N -0.65 -2.71 0.26
H -0.07 -2.56 -0.55
H 2.95 2.22 -3.68
H -0.16 1.95 0.72
C 1.78 4.48 -1.48
C 2.42 2.62 -2.83
N -0.71 -0.39 0.91
H -2.29 -4.27 3.83
H -1.08 0.22 1.62
H -3.73 -4.03 2.84
H -1.04 -4.83 0.31
C 1.02 2.25 -0.91
H 1.68 0.69 -2.22
N 0.27 1.45 -0.04
N -1.80 -2.13 2.07
Cl 1.83 6.17 -1.15

Structure: Cc1c[nH]c(NC(=O)Nc2cccc(Cl)c2Cl)n1

25
C9H12N2O2
O 0.18 1.42 1.39
H 1.43 -1.09 0.89
O -1.36 -1.31 1.15
H -0.49 1.39 -1.30
H -0.33 -1.63 -1.12
H 2.01 0.23 -1.79
C -0.56 0.47 -0.72
C 1.61 -0.20 0.28
C 0.06 -0.69 -1.51
C 3.21 1.66 -0.01
C 0.38 0.66 0.48
H -0.15 -0.63 -2.57
C -2.22 -0.59 0.68
C 2.88 0.48 0.79
H -4.31 -0.01 0.53
C 1.56 -0.57 -1.20
H -2.62 0.97 -0.58
C -3.65 -0.62 1.14
H 3.73 -0.20 0.76
H 2.10 -1.49 -1.42
H -3.68 -0.26 2.17
H -4.00 -1.65 1.14
N 3.43 2.58 -0.68
H 2.73 0.80 1.82
N -1.93 0.29 -0.32

Structure: CC(=O)N[C@@H]1CC[C@@H](CC#N)C1=O

24
C11H8ClF3O
H 3.69 -3.60 -0.94
O -3.25 2.75 -1.03
C -0.56 0.37 -0.17
H 2.57 -2.18 2.94
C 0.22 -0.56 -0.75
C 2.06 -2.19 -0.89
C 2.42 -2.17 1.87
C -3.68 3.91 -0.49
H -0.45 0.58 0.89
H 0.81 -0.79 1.93
C 3.23 -2.96 1.05
C 1.24 -1.38 -0.10
F -4.25 3.72 0.71
Cl 4.46 -3.94 1.77
C 3.05 -2.98 -0.32
F -2.69 4.79 -0.31
C 1.44 -1.39 1.29
H 1.92 -2.20 -1.96
C -1.54 1.14 -0.89
H -2.22 2.33 0.75
C -2.29 2.08 -0.29
H 0.09 -0.73 -1.82
H -1.68 0.96 -1.95
F -4.57 4.43 -1.30

Structure: FC(F)(F)O/C=C/C=C/c1ccc(Cl)cc1

24
C11H8ClF3O
C -3.87 -2.80 -0.43
C 1.04 -0.39 0.36
F -4.80 -1.93 -0.78
H -1.01 -0.29 -0.15
C 1.43 1.01 0.16
O -2.74 -2.12 -0.18
H -0.53 1.78 -0.33
C -0.46 -2.31 0.39
H 0.35 -2.96 0.71
Cl 2.79 5.28 -0.42
C 0.93 3.33 -0.37
H 0.23 4.10 -0.64
F -3.72 -3.69 -1.42
C 2.28 3.65 -0.19
C -0.18 -0.91 0.18
H 3.49 0.61 0.61
C -1.65 -2.89 0.22
C 0.52 2.02 -0.19
H 1.84 -1.05 0.67
C 2.77 1.37 0.34
C 3.20 2.68 0.16
H 4.24 2.94 0.29
F -4.30 -3.48 0.63
H -1.85 -3.94 0.38

Structure: FC(F)(F)O/C=C\C=C\c1ccc(Cl)cc1